## Conformers, calculated (isolated molecules, atoms numbered as in the SMILES, hydrogens last, machine-learned potential, ±0.1 kcal/mol)

### CC(=O)Nc1cccc(NCOC(C)=O)c1

conformer,shape,relative energy (kcal/mol)
1,C1-C2-N4-C5 180°; C2-N4-C5-C6 178°; C8-C9-N10-C11 168°; C9-N10-C11-O12 -65°; N10-C11-O12-C13 -69°,0.00
2,C1-C2-N4-C5 175°; C2-N4-C5-C6 -173°; C8-C9-N10-C11 -168°; C9-N10-C11-O12 64°; N10-C11-O12-C13 69°,0.04
3,C1-C2-N4-C5 -177°; C2-N4-C5-C6 177°; C8-C9-N10-C11 -16°; C9-N10-C11-O12 -64°; N10-C11-O12-C13 -69°,0.31
4,C1-C2-N4-C5 180°; C2-N4-C5-C6 5°; C8-C9-N10-C11 -11°; C9-N10-C11-O12 -64°; N10-C11-O12-C13 -69°,0.90
5,C1-C2-N4-C5 -178°; C2-N4-C5-C6 153°; C8-C9-N10-C11 -173°; C9-N10-C11-O12 63°; N10-C11-O12-C13 -157°,1.64

### N#C[C@H]1c2cncnc2[C@H]2[C@H]1C[C@H](F)C[C@@H]2C(F)F

conformer,shape,relative energy (kcal/mol)
1,C15-C16-C17-F18 -59°; C9 on C10 equatorial; C3 on C11 equatorial; F14 on C13 equatorial; C17 on C16 equatorial,0.00
2,C15-C16-C17-F18 146°; C9 on C10 equatorial; C3 on C11 equatorial; F14 on C13 equatorial; C17 on C16 equatorial,4.32
3,C15-C16-C17-F18 59°,4.50

### N#C[C@H]1c2cncnc2[C@H]2[C@H]1C[C@@H](F)C[C@H]2C(F)F

conformer,shape,relative energy (kcal/mol)
1,C15-C16-C17-F18 -65°; C9 on C10 equatorial; C3 on C11 equatorial; F14 on C13 axial; C17 on C16 axial,0.00
2,C15-C16-C17-F18 -51°,2.54
3,C15-C16-C17-F18 81°,6.86